# Bond strengths, computed (isolated molecules, 298.15 K, ±2 kJ/mol)

## COC1CCC(C#N)C1

bond: radicals formed; bond dissociation enthalpy (kJ/mol)
C-O: [CH3] (methyl radical) + N#CC1CCC([O])C1; 350
C-O: C[O] (methoxy radical) + N#CC1C[CH]CC1; 353
C-C: COC1C[CH]CC1 + [C]#N; 496
C-H: [CH2]OC1CCC(C#N)C1 + [H] (hydrogen atom); 401
C-H: CO[C]1CCC(C#N)C1 + [H] (hydrogen atom); 397
C-H: COC1[CH]CC(C#N)C1 + [H] (hydrogen atom); 408
C-H: COC1C[CH]C(C#N)C1 + [H] (hydrogen atom); 410
C-H: COC1CC[C](C#N)C1 + [H] (hydrogen atom); 370
C-H: COC1[CH]C(C#N)CC1 + [H] (hydrogen atom); 415

## COC1CCC(C(C)(C)C)C1

C-O: [CH3] (methyl radical) + CC(C)(C)C1CCC([O])C1; 347
C-O: C[O] (methoxy radical) + CC(C)(C)C1C[CH]CC1; 354
C-C: COC1C[CH]CC1 + C[C](C)C (tert-butyl radical); 347
C-C: COC1CCC([C](C)C)C1 + [CH3] (methyl radical); 363
C-H: [CH2]OC1CCC(C(C)(C)C)C1 + [H] (hydrogen atom); 400
C-H: CO[C]1CCC(C(C)(C)C)C1 + [H] (hydrogen atom); 394
C-H: COC1[CH]CC(C(C)(C)C)C1 + [H] (hydrogen atom); 408
C-H: COC1C[CH]C(C(C)(C)C)C1 + [H] (hydrogen atom); 405
C-H: COC1CC[C](C(C)(C)C)C1 + [H] (hydrogen atom); 396
C-H: [CH2]C(C)(C)C1CCC(OC)C1 + [H] (hydrogen atom); 427
C-H: COC1[CH]C(C(C)(C)C)CC1 + [H] (hydrogen atom); 405

## COC1CCC(C(F)F)C1

C-O: [CH3] (methyl radical) + [O]C1CCC(C(F)F)C1; 350
C-O: C[O] (methoxy radical) + FC(F)C1C[CH]CC1; 357
C-C: COC1C[CH]CC1 + F[CH]F; 395
C-F: COC1CCC([CH]F)C1 + [F] (fluorine atom); 512
C-H: [CH2]OC1CCC(C(F)F)C1 + [H] (hydrogen atom); 400
C-H: CO[C]1CCC(C(F)F)C1 + [H] (hydrogen atom); 399
C-H: COC1[CH]CC(C(F)F)C1 + [H] (hydrogen atom); 411
C-H: COC1C[CH]C(C(F)F)C1 + [H] (hydrogen atom); 408
C-H: COC1CC[C](C(F)F)C1 + [H] (hydrogen atom); 410
C-H: COC1CCC([C](F)F)C1 + [H] (hydrogen atom); 427
C-H: COC1[CH]C(C(F)F)CC1 + [H] (hydrogen atom); 413

## COC1CCC(C2CC2)C1

C-O: [CH3] (methyl radical) + [O]C1CCC(C2CC2)C1; 346
C-O: C[O] (methoxy radical) + [CH]1CCC(C2CC2)C1; 354
C-C: COC1C[CH]CC1 + [CH]1CC1; 401
C-H: [CH2]OC1CCC(C2CC2)C1 + [H] (hydrogen atom); 400
C-H: CO[C]1CCC(C2CC2)C1 + [H] (hydrogen atom); 393
C-H: COC1[CH]CC(C2CC2)C1 + [H] (hydrogen atom); 406
C-H: COC1C[CH]C(C2CC2)C1 + [H] (hydrogen atom); 406
C-H: COC1CC[C](C2CC2)C1 + [H] (hydrogen atom); 392
C-H: COC1CCC([C]2CC2)C1 + [H] (hydrogen atom); 445
C-H: COC1CCC(C2[CH]C2)C1 + [H] (hydrogen atom); 455
C-H: COC1[CH]C(C2CC2)CC1 + [H] (hydrogen atom); 408

## COC1CCC(CC(C)=O)C1

C-O: [CH3] (methyl radical) + CC(=O)CC1CCC([O])C1; 346
C-O: C[O] (methoxy radical) + CC(=O)CC1C[CH]CC1; 353
C-C: COC1C[CH]CC1 + [CH2]C(C)=O; 342
C-C: [CH2]C1CCC(OC)C1 + C[C]=O (acetyl radical); 351
C-C: COC1CCC(C[C]=O)C1 + [CH3] (methyl radical); 352
C-H: [CH2]OC1CCC(CC(C)=O)C1 + [H] (hydrogen atom); 398
C-H: CO[C]1CCC(CC(C)=O)C1 + [H] (hydrogen atom); 394
C-H: COC1[CH]CC(CC(C)=O)C1 + [H] (hydrogen atom); 408
C-H: COC1C[CH]C(CC(C)=O)C1 + [H] (hydrogen atom); 408
C-H: COC1CC[C](CC(C)=O)C1 + [H] (hydrogen atom); 394
C-H: COC1CCC([CH]C(C)=O)C1 + [H] (hydrogen atom); 385
C-H: [CH2]C(=O)CC1CCC(OC)C1 + [H] (hydrogen atom); 403
C-H: COC1[CH]C(CC(C)=O)CC1 + [H] (hydrogen atom); 408

## COC1CCC(CO)C1

C-O: [CH3] (methyl radical) + [O]C1CCC(CO)C1; 352
C-O: C[O] (methoxy radical) + OCC1C[CH]CC1; 362
C-C: COC1C[CH]CC1 + [CH2]O; 360
C-O: [CH2]C1CCC(OC)C1 + [OH] (hydroxyl radical); 403
C-H: [CH2]OC1CCC(CO)C1 + [H] (hydrogen atom); 403
C-H: CO[C]1CCC(CO)C1 + [H] (hydrogen atom); 404
C-H: COC1[CH]CC(CO)C1 + [H] (hydrogen atom); 417
C-H: COC1C[CH]C(CO)C1 + [H] (hydrogen atom); 408
C-H: COC1CC[C](CO)C1 + [H] (hydrogen atom); 408
C-H: COC1CCC([CH]O)C1 + [H] (hydrogen atom); 390
O-H: COC1CCC(C[O])C1 + [H] (hydrogen atom); 444
C-H: COC1[CH]C(CO)CC1 + [H] (hydrogen atom); 413

## COC1CCC(F)C1

C-O: [CH3] (methyl radical) + [O]C1CCC(F)C1; 349
C-O: C[O] (methoxy radical) + FC1C[CH]CC1; 354
C-F: COC1C[CH]CC1 + [F] (fluorine atom); 475
C-H: [CH2]OC1CCC(F)C1 + [H] (hydrogen atom); 399
C-H: CO[C]1CCC(F)C1 + [H] (hydrogen atom); 396
C-H: COC1[CH]CC(F)C1 + [H] (hydrogen atom); 414
C-H: COC1C[CH]C(F)C1 + [H] (hydrogen atom); 412
C-H: COC1CC[C](F)C1 + [H] (hydrogen atom); 414
C-H: COC1[CH]C(F)CC1 + [H] (hydrogen atom); 416

## COC1CCC(OC(C)=O)C1

C-O: [CH3] (methyl radical) + CC(=O)OC1CCC([O])C1; 348
C-O: C[O] (methoxy radical) + CC(=O)OC1C[CH]CC1; 354
C-O: COC1C[CH]CC1 + CC([O])=O; 371
C-O: COC1CCC([O])C1 + C[C]=O (acetyl radical); 418
C-C: COC1CCC(O[C]=O)C1 + [CH3] (methyl radical); 392
C-H: [CH2]OC1CCC(OC(C)=O)C1 + [H] (hydrogen atom); 399
C-H: CO[C]1CCC(OC(C)=O)C1 + [H] (hydrogen atom); 397
C-H: COC1[CH]CC(OC(C)=O)C1 + [H] (hydrogen atom); 411
C-H: COC1C[CH]C(OC(C)=O)C1 + [H] (hydrogen atom); 409
C-H: COC1CC[C](OC(C)=O)C1 + [H] (hydrogen atom); 409
C-H: [CH2]C(=O)OC1CCC(OC)C1 + [H] (hydrogen atom); 412
C-H: COC1[CH]C(OC(C)=O)CC1 + [H] (hydrogen atom); 413